Computed geometry and vibrations (isolated molecules, Å, at the energy minimum)

c1cc(/N=N/[C@@H]2CCS[C@H]3CCCN[C@@H]32)cc(Nc2nc[nH]n2)n1, C15H20N8S:

Vibrational wavenumbers, cm⁻¹: 2, 30, 32, 39, 43, 67, 91, 98, 135, 155, 187, 205, 229, 252, 287, 292, 308, 318, 326, 353, 370, 379, 393, 407, 447, 470, 496, 518, 547, 553, 590, 632, 655, 663, 666, 698, 701, 751, 756, 762, 788, 794, 844, 845, 850, 863, 870, 881, 914, 919, 937, 962, 977, 990, 994, 995, 1002, 1026, 1035, 1037, 1066, 1091, 1100, 1104, 1106, 1131, 1143, 1172, 1177, 1185, 1197, 1213, 1228, 1250, 1266, 1271, 1290, 1293, 1302, 1309, 1316, 1322, 1332, 1339, 1363, 1364, 1369, 1376, 1383, 1399, 1417, 1446, 1465, 1470, 1479, 1488, 1496, 1501, 1510, 1517, 1526, 1537, 1563, 1622, 1647, 1653, 2960, 3002, 3022, 3037, 3042, 3051, 3056, 3059, 3084, 3087, 3091, 3108, 3116, 3178, 3235, 3247, 3274, 3524, 3625, 3687
Zero-point energy: 949.3 kJ/mol
Entropy at 298.15 K (vibrations below 60 cm^-1 counted as 60): 625.1 J/(mol K)
Rotational constants (GHz): 0.471, 0.095, 0.090

44
c1cc(/N=N/[C@@H]2CCS[C@H]3CCCN[C@@H]32)cc(Nc2nc[nH]n2)n1 C15H20N8S
N 1.064 3.588 -1.655
H -1.841 -3.050 1.641
N -0.034 -1.995 1.648
H 5.212 -0.844 -3.909
H 1.774 0.315 -2.084
H -3.644 -1.603 -1.237
H -4.071 0.017 0.599
C 0.444 -0.852 2.420
H 0.492 -1.662 4.411
N 4.939 2.379 -3.746
H -5.315 -1.233 0.567
C 1.228 1.191 -1.778
H -2.059 -0.082 2.204
H -1.664 -2.440 4.077
H -3.646 -2.933 -0.081
N 5.589 1.242 -4.100
H 3.115 3.729 -2.758
C -0.107 3.442 -1.027
C 0.015 1.081 -1.126
C 1.716 2.483 -2.021
C -1.903 -1.706 0.008
C 4.890 0.167 -3.731
C -1.579 -1.376 3.849
C -4.257 -1.047 0.744
H 6.472 1.297 -4.572
H -1.349 -2.376 -0.658
C 3.851 1.889 -3.166
C -0.686 2.221 -0.732
C -2.186 -1.131 2.477
S -3.963 -1.457 2.481
H 0.014 0.028 4.327
C -1.487 -2.030 1.456
H 0.159 0.111 1.975
N -1.519 -0.329 -0.286
H -2.141 -0.836 4.611
C -0.099 -0.944 3.845
C -3.404 -1.876 -0.207
N -0.431 -0.262 -0.890
H 0.433 -2.025 0.751
H -1.633 2.148 -0.222
H 1.532 -0.887 2.429
N 3.771 0.532 -3.131
N 2.911 2.748 -2.660
H -0.602 4.363 -0.747

c1cc(/N=N/c2cc3c(s2)OCCCC3)c2cncnc2c1, C16H14N4OS:

Vibrational wavenumbers, cm⁻¹: 12, 32, 40, 70, 106, 146, 150, 167, 180, 186, 210, 280, 293, 301, 314, 341, 393, 411, 439, 442, 468, 495, 500, 536, 544, 558, 573, 587, 590, 656, 684, 687, 724, 732, 770, 783, 826, 842, 845, 852, 864, 919, 925, 929, 936, 956, 998, 1004, 1017, 1026, 1033, 1072, 1087, 1114, 1120, 1127, 1165, 1177, 1212, 1218, 1227, 1253, 1264, 1275, 1286, 1292, 1317, 1335, 1344, 1384, 1396, 1400, 1405, 1410, 1430, 1437, 1451, 1483, 1486, 1490, 1503, 1510, 1519, 1523, 1606, 1609, 1616, 1658, 3020, 3035, 3047, 3050, 3079, 3085, 3098, 3124, 3188, 3190, 3196, 3213, 3214, 3219
Zero-point energy: 731.7 kJ/mol
Entropy at 298.15 K (vibrations below 60 cm^-1 counted as 60): 560.7 J/(mol K)
Rotational constants (GHz): 0.817, 0.105, 0.093

36
c1cc(/N=N/c2cc3c(s2)OCCCC3)c2cncnc2c1 C16H14N4OS
C 0.565 -2.543 4.737
H -1.179 3.623 -5.306
H 0.485 -0.668 7.389
H 0.477 -3.545 0.987
H 1.277 2.195 -4.236
N 0.169 -0.886 1.450
C 0.379 -1.559 3.744
C -0.421 3.488 -4.530
H 0.856 -4.631 5.140
H -2.021 2.951 -3.172
C 0.343 -1.940 2.374
C 0.496 -3.266 2.030
H -1.444 4.613 -2.998
H 0.086 0.574 3.489
H 0.506 2.027 -5.799
C -0.463 0.953 -4.198
H -1.504 0.993 -4.532
C 0.456 -0.942 6.343
C -0.267 1.907 -1.827
C -0.127 -0.222 -0.635
C 0.233 -0.227 4.202
C -0.301 -0.378 -1.988
C -0.381 0.846 -2.698
H 0.798 -5.273 2.741
H -0.045 0.038 -4.619
N 0.268 0.089 5.476
H -0.342 -1.354 -2.449
C -1.136 3.590 -3.197
N 0.014 -1.259 0.252
C 0.714 -3.896 4.362
C 0.308 2.159 -4.735
S -0.071 1.453 -0.171
N 0.602 -2.211 6.060
C 0.680 -4.238 3.031
O -0.295 3.227 -2.089
H 0.287 4.311 -4.629

c1cc(/N=N/c2ccc3cncnc3n2)ncn1, C11H7N7:

Vibrational wavenumbers, cm⁻¹: 19, 41, 65, 69, 136, 174, 198, 236, 267, 333, 383, 393, 413, 478, 518, 541, 551, 566, 593, 639, 655, 686, 719, 786, 795, 805, 838, 849, 868, 928, 943, 949, 978, 983, 1004, 1006, 1013, 1022, 1086, 1103, 1138, 1184, 1204, 1216, 1237, 1269, 1282, 1318, 1329, 1389, 1402, 1418, 1423, 1487, 1496, 1498, 1553, 1597, 1611, 1615, 1634, 1652, 3152, 3186, 3187, 3196, 3198, 3235, 3236
Zero-point energy: 466.4 kJ/mol
Entropy at 298.15 K (vibrations below 60 cm^-1 counted as 60): 482.7 J/(mol K)
Rotational constants (GHz): 1.890, 0.163, 0.151

25
c1cc(/N=N/c2ccc3cncnc3n2)ncn1 C11H7N7
H -0.268 -3.043 -4.849
N 0.223 1.656 -0.105
C 0.405 2.268 2.232
H -0.308 -1.028 1.867
H 0.077 0.681 3.671
N -0.847 -3.769 -1.163
N -0.256 -0.470 -0.792
H 1.150 5.742 1.060
H 0.131 -1.231 -3.135
C -0.023 0.435 0.297
C -0.433 -3.218 -3.794
N -0.860 -4.438 -3.453
C 0.122 0.939 2.621
C -0.092 0.006 1.649
H 0.624 3.146 4.202
N -0.215 -1.668 -0.444
N 0.910 4.548 2.732
C 0.452 2.583 0.859
C 0.932 4.733 1.382
C -0.206 -2.218 -2.863
H -1.402 -5.621 -1.860
N 0.723 3.845 0.442
C -0.438 -2.564 -1.538
C 0.649 3.328 3.133
C -1.051 -4.641 -2.151

c1cc(/N=N/c2ccc3scnc3c2)c2[nH]cnc2c1, C14H9N5S:

Vibrational wavenumbers, cm⁻¹: 9, 40, 52, 85, 168, 176, 195, 211, 214, 240, 294, 344, 373, 414, 435, 490, 496, 510, 515, 547, 549, 592, 600, 637, 654, 673, 674, 705, 744, 756, 757, 818, 827, 845, 848, 867, 879, 891, 919, 930, 949, 965, 978, 988, 1040, 1072, 1078, 1095, 1143, 1167, 1182, 1226, 1239, 1264, 1280, 1294, 1311, 1329, 1360, 1384, 1422, 1450, 1463, 1475, 1507, 1513, 1529, 1535, 1594, 1634, 1646, 1677, 3193, 3199, 3213, 3216, 3221, 3222, 3227, 3254, 3682
Zero-point energy: 551.4 kJ/mol
Entropy at 298.15 K (vibrations below 60 cm^-1 counted as 60): 512.3 J/(mol K)
Rotational constants (GHz): 1.118, 0.118, 0.107

29
c1cc(/N=N/c2ccc3scnc3c2)c2[nH]cnc2c1 C14H9N5S
N 0.041 -0.081 0.807
C -0.253 2.547 -1.482
S 0.506 -5.928 1.148
C 0.681 -5.524 2.831
C 0.143 -1.496 0.747
H -0.540 5.788 -0.487
C -0.179 1.883 -0.257
C 0.348 -4.247 0.802
C -0.240 2.670 0.892
H -0.189 2.185 1.855
H 0.079 -4.182 -1.345
H -0.334 3.115 -4.651
C -0.368 4.060 0.800
N 0.630 -4.272 3.141
C 0.331 -2.122 1.967
C -0.442 4.715 -0.425
H -0.132 1.138 -3.062
H 0.393 -1.540 2.874
C 0.153 -3.611 -0.431
H -0.413 4.639 1.712
C 0.439 -3.515 1.997
N -0.062 0.478 -0.311
C -0.382 3.941 -1.582
N -0.222 2.094 -2.775
C -0.332 3.201 -3.577
N -0.431 4.321 -2.917
H 0.824 -6.310 3.557
C 0.052 -2.237 -0.449
H -0.101 -1.709 -1.377

c1cc(/N=N/c2nn[nH]n2)c2nnccc2c1, C9H6N8:

Vibrational wavenumbers, cm⁻¹: 21, 54, 63, 114, 139, 176, 212, 255, 282, 379, 400, 448, 474, 489, 524, 568, 592, 597, 628, 677, 732, 736, 772, 774, 822, 828, 860, 886, 921, 942, 990, 998, 1031, 1035, 1061, 1079, 1100, 1107, 1127, 1185, 1204, 1216, 1262, 1271, 1291, 1315, 1368, 1421, 1451, 1455, 1472, 1526, 1527, 1536, 1589, 1627, 1659, 3186, 3190, 3202, 3213, 3214, 3658
Zero-point energy: 418.3 kJ/mol
Entropy at 298.15 K (vibrations below 60 cm^-1 counted as 60): 468.6 J/(mol K)
Rotational constants (GHz): 1.183, 0.244, 0.208

23
c1cc(/N=N/c2nn[nH]n2)c2nnccc2c1 C9H6N8
H -2.606 0.983 -5.718
H 2.530 2.451 1.359
H -0.564 -2.910 3.999
C 0.130 -0.597 1.154
N -1.579 -0.593 -4.914
H 1.054 -1.037 4.382
H 2.225 1.005 3.338
C 0.821 -0.310 2.352
C 1.697 0.803 2.416
C 1.174 1.328 0.114
N -0.283 -0.122 -1.199
N -0.747 -1.632 1.032
N -0.970 -0.708 -3.768
C -0.317 -2.202 3.222
N -1.828 1.356 -3.863
N -0.638 0.863 -1.885
N -2.081 0.633 -4.935
N -0.962 -2.419 2.045
C 0.568 -1.178 3.426
C 0.328 0.251 0.025
H 1.323 1.948 -0.758
C 1.862 1.603 1.317
C -1.138 0.482 -3.142

c1cc(NC2CC2)ccn1, C8H10N2:

Vibrational wavenumbers, cm⁻¹: 66, 87, 139, 220, 333, 340, 394, 458, 501, 547, 621, 674, 747, 777, 824, 827, 851, 853, 880, 969, 983, 1000, 1004, 1027, 1057, 1081, 1082, 1112, 1137, 1202, 1203, 1236, 1246, 1269, 1337, 1366, 1409, 1442, 1465, 1500, 1512, 1544, 1625, 1651, 3114, 3152, 3157, 3167, 3168, 3186, 3216, 3243, 3254, 3608
Zero-point energy: 441.8 kJ/mol
Entropy at 298.15 K (vibrations below 60 cm^-1 counted as 60): 382.6 J/(mol K)
Rotational constants (GHz): 4.029, 0.768, 0.667

20
c1cc(NC2CC2)ccn1 C8H10N2
H 1.569 -0.053 1.577
C 0.497 0.106 1.631
H -0.869 1.829 1.490
N -0.308 -0.658 0.735
H 1.000 1.288 -0.621
C -0.089 0.385 2.981
H 0.580 0.385 3.827
C -0.611 -1.310 -2.858
C -0.740 -1.477 -1.492
H 1.116 1.415 -3.074
H -1.056 -2.034 -3.529
H -0.541 -1.584 1.051
C -0.161 -0.536 -0.631
H 0.790 2.247 2.137
C 0.526 0.527 -1.222
H -1.078 -0.004 3.168
C 0.035 1.493 1.973
H -1.286 -2.322 -1.095
C 0.587 0.594 -2.608
N 0.039 -0.293 -3.440